Acidities, calculated (gas phase, 298.15 K, machine-learned potential, ±1.8 kJ/mol)

N=C(N)CC(F)(F)F:

ion formed,atom,deprotonation enthalpy (kJ/mol)
N=C([NH-])CC(F)(F)F,N,1495.5

N=C(N)CC(F)F:

ion formed,atom,deprotonation enthalpy (kJ/mol)
N=C([NH-])CC(F)F,N,1491.4

N=C(N)CC1CO1:

ion formed,atom,deprotonation enthalpy (kJ/mol)
N=C([NH-])CC1CO1,N,1515.2

N=C(N)CC=O:

ion formed,atom,deprotonation enthalpy (kJ/mol)
N=C(N)[CH-]C=O,C,1422.9
N=C([NH-])CC=O,N,1493.8

N=C(N)CO:

ion formed,atom,deprotonation enthalpy (kJ/mol)
N=C([NH-])CO,N,1493.1
N=C(N)C[O-],O,1518.2

N=C(N)C[N+](=O)[O-]:

ion formed,atom,deprotonation enthalpy (kJ/mol)
N=C(N)[CH-][N+](=O)[O-],C,1400.7
N=C([NH-])C[N+](=O)[O-],N,1474.1

N=C(N)C[SiH3]:

ion formed,atom,deprotonation enthalpy (kJ/mol)
N=C([NH-])C[SiH3],N,1521.0

N=C(N)Cc1ccc(C(F)(F)F)cc1:

ion formed,atom,deprotonation enthalpy (kJ/mol)
N=C([NH-])Cc1ccc(C(F)(F)F)cc1,N,1490.1

N=C(N)Cc1ccc([N+](=O)[O-])cc1:

ion formed,atom,deprotonation enthalpy (kJ/mol)
N=C([NH-])Cc1ccc([N+](=O)[O-])cc1,N,1475.8